Conformers, calculated (isolated molecules, atoms numbered as in the SMILES, hydrogens last, ±0.004 eV):

C[C@H](c1nnns1)[C@@H]1C[C@H](Cl)C[C@]1(Sc1ccn[nH]1)B(O)O:

conformer: shape, energy above the lowest (eV)
1: C1-C2-C3-N4 -54°; C1-C2-C8-C9 -61°; C12-C13-S14-C15 67°; C13-S14-C15-C16 -87°; C12-C13-B20-O21 -84°; hydrogen bond N19-H···N4 2.17 Å, 0.000
2: C1-C2-C3-N4 -7°; C1-C2-C8-C9 -156°; C12-C13-S14-C15 -57°; C13-S14-C15-C16 -74°; C12-C13-B20-O21 -25°, 0.064
3: C1-C2-C3-N4 108°; C1-C2-C8-C9 -58°; C12-C13-S14-C15 -58°; C13-S14-C15-C16 -81°; C12-C13-B20-O21 138°, 0.075
4: C1-C2-C3-N4 177°; C1-C2-C8-C9 44°; C12-C13-S14-C15 -58°; C13-S14-C15-C16 -72°; C12-C13-B20-O21 -30°, 0.102
5: C1-C2-C3-N4 -178°; C1-C2-C8-C9 39°; C12-C13-S14-C15 50°; C13-S14-C15-C16 83°; C12-C13-B20-O21 157°, 0.203

C[C@H](c1nnns1)[C@H]1CCc2ccsc2[C@@]1(C)F:

1: C1-C2-C3-N4 -20°; C1-C2-C8-C9 91°, 0.000
2: C1-C2-C3-N4 115°; C1-C2-C8-C9 58°, 0.036
3: C1-C2-C3-N4 -173°; C1-C2-C8-C9 -71°, 0.059
4: C1-C2-C3-N4 125°; C1-C2-C8-C9 169°, 0.059
5: C1-C2-C3-N4 -73°; C1-C2-C8-C9 -178°, 0.091

C[C@H](c1nnns1)[C@@H]1CCc2ccsc2[C@@]1(C)F:

1: C1-C2-C3-N4 -53°; C1-C2-C8-C9 37°, 0.000
2: C1-C2-C3-N4 119°; C1-C2-C8-C9 -59°, 0.001
3: C1-C2-C3-N4 -78°; C1-C2-C8-C9 -47°, 0.015
4: C1-C2-C3-N4 -59°; C1-C2-C8-C9 -52°, 0.051
5: C1-C2-C3-N4 161°; C1-C2-C8-C9 73°, 0.052